## Calculated geometry (isolated molecules, Å, at the energy minimum)

7
C2H3ClO
H 0.41 -1.19 0.68
H 0.77 0.48 1.10
O -1.28 0.57 -1.21
C -0.25 0.24 -0.74
Cl 1.23 0.20 -1.74
H -0.90 -0.12 1.24
C 0.02 -0.17 0.67

Structure: acetyl chloride, CC(=O)Cl

7
C2H3FO
O 0.51 0.67 -1.65
H -1.48 0.11 -0.07
H -0.39 0.43 1.30
C 0.58 0.20 -0.57
F 1.78 -0.09 -0.02
C -0.52 -0.13 0.38
H -0.47 -1.19 0.63

Structure: CC(=O)F